Conformers (calculated, isolated molecules, atoms numbered as in the SMILES, hydrogens last, ±0.1 kcal/mol)

NS(=O)(=O)[C@H]1[C@@H](F)C[C@]1(NC(=O)N[C@H]1CCN1)C(F)F

conformer	shape	ΔE (kcal/mol)
1	H21-N1-S2-O3 18°; N1-S2-C5-C6 74°; C8-C9-N10-C11 -55°; C9-N10-C11-O12 -3°; N10-C11-N13-C14 -172°	0.00
2	H21-N1-S2-O3 -5°; N1-S2-C5-C6 -48°; C8-C9-N10-C11 179°; C9-N10-C11-O12 15°; N10-C11-N13-C14 1°; hydrogen bond N1-H···N17 2.17 Å; hydrogen bond N10-H···N17 2.21 Å	0.65
3	H21-N1-S2-O3 -14°; N1-S2-C5-C6 168°; C8-C9-N10-C11 -57°; C9-N10-C11-O12 -13°; N10-C11-N13-C14 -25°; hydrogen bond N10-H···O3 1.91 Å	1.37
4	H21-N1-S2-O3 22°; N1-S2-C5-C6 68°; C8-C9-N10-C11 172°; C9-N10-C11-O12 15°; N10-C11-N13-C14 14°	1.49
5	H21-N1-S2-O3 165°; N1-S2-C5-C6 167°; C8-C9-N10-C11 162°; C9-N10-C11-O12 17°; N10-C11-N13-C14 166°; hydrogen bond N1-H···O12 1.90 Å	2.45

C#C[C@H](Oc1cccc(CO)n1)C(=O)NC#N

conformer	shape	ΔE (kcal/mol)
1	C2-C3-O4-C5 172°; C3-O4-C5-C6 -170°; C8-C9-C10-O11 150°; C9-C10-O11-H25 50°; C2-C3-C13-O14 -94°	0.00
2	C2-C3-O4-C5 172°; C3-O4-C5-C6 -175°; C8-C9-C10-O11 -134°; C9-C10-O11-H25 -53°; C2-C3-C13-O14 -94°	0.08
3	C2-C3-O4-C5 72°; C3-O4-C5-C6 -178°; C8-C9-C10-O11 137°; C9-C10-O11-H25 39°; C2-C3-C13-O14 -73°; hydrogen bond O11-H···N12 2.23 Å	1.05
4	C2-C3-O4-C5 -69°; C3-O4-C5-C6 170°; C8-C9-C10-O11 -140°; C9-C10-O11-H25 -165°; C2-C3-C13-O14 -176°	1.08
5	C2-C3-O4-C5 175°; C3-O4-C5-C6 179°; C8-C9-C10-O11 -156°; C9-C10-O11-H25 -30°; C2-C3-C13-O14 93°; hydrogen bond O11-H···N12 2.11 Å	1.13

NC(=O)c1cc(Oc2ccccc2)n[nH]1

conformer	shape	ΔE (kcal/mol)
1	H16-N1-C2-O3 178°; N1-C2-C4-C5 0°; C5-C6-O7-C8 -39°; C6-O7-C8-C9 144°	0.00
2	H16-N1-C2-O3 -175°; N1-C2-C4-C5 1°; C5-C6-O7-C8 -165°; C6-O7-C8-C9 -129°	0.01
3	H16-N1-C2-O3 -177°; N1-C2-C4-C5 0°; C5-C6-O7-C8 -1°; C6-O7-C8-C9 -90°	0.42
4	H16-N1-C2-O3 -151°; N1-C2-C4-C5 -159°; C5-C6-O7-C8 -35°; C6-O7-C8-C9 -39°	3.90
5	H16-N1-C2-O3 -9°; N1-C2-C4-C5 -159°; C5-C6-O7-C8 -166°; C6-O7-C8-C9 49°	4.06

COc1nnoc1/N=N/[C@H]1CC[C@@H]2CCC[C@H](NO)[C@@H]2C1

conformer	shape	ΔE (kcal/mol)
1	C1-O2-C3-N4 2°; O6-C7-N8-N9 179°; N8-N9-C10-C11 124°; C16-C17-N18-O19 60°; C17-N18-O19-H39 125°; N9 on C10 axial; C14 on C13 axial; C17 on C20 equatorial; C12 on C13 equatorial; N18 on C17 equatorial; C21 on C20 axial	0.00
2	C1-O2-C3-N4 0°; O6-C7-N8-N9 -180°; N8-N9-C10-C11 118°; C16-C17-N18-O19 -60°; C17-N18-O19-H39 124°; N9 on C10 axial; C14 on C13 axial; C17 on C20 equatorial; C12 on C13 equatorial; N18 on C17 equatorial; C21 on C20 axial	1.13
3	C1-O2-C3-N4 0°; O6-C7-N8-N9 -179°; N8-N9-C10-C11 12°; C16-C17-N18-O19 59°; C17-N18-O19-H39 124°; N9 on C10 axial; C14 on C13 axial; C17 on C20 equatorial; C12 on C13 equatorial; N18 on C17 equatorial; C21 on C20 axial	1.38
4	C1-O2-C3-N4 1°; O6-C7-N8-N9 1°; N8-N9-C10-C11 128°; C16-C17-N18-O19 172°; C17-N18-O19-H39 -50°; N9 on C10 axial; C14 on C13 axial; C17 on C20 equatorial; C12 on C13 equatorial; N18 on C17 equatorial; C21 on C20 axial	2.04
5	C1-O2-C3-N4 -178°; O6-C7-N8-N9 0°; N8-N9-C10-C11 -73°; C16-C17-N18-O19 69°; C17-N18-O19-H39 -126°; N9 on C10 equatorial; C14 on C13 equatorial; C17 on C20 axial; C12 on C13 axial; N18 on C17 axial; C21 on C20 equatorial	4.18

COc1nnoc1/N=N/[C@H]1CC[C@@H]2CCC[C@@H](NO)[C@H]2C1

conformer	shape	ΔE (kcal/mol)
1	C1-O2-C3-N4 -4°; O6-C7-N8-N9 -175°; N8-N9-C10-C11 -3°; C16-C17-N18-O19 -58°; C17-N18-O19-H39 -125°; N9 on C10 equatorial; C14 on C13 equatorial; C17 on C20 equatorial; C12 on C13 equatorial; N18 on C17 axial; C21 on C20 equatorial	0.00
2	C1-O2-C3-N4 0°; O6-C7-N8-N9 -180°; N8-N9-C10-C11 123°; C16-C17-N18-O19 -161°; C17-N18-O19-H39 122°; N9 on C10 equatorial; C14 on C13 equatorial; C17 on C20 equatorial; C12 on C13 equatorial; N18 on C17 axial; C21 on C20 equatorial	0.09
3	C1-O2-C3-N4 1°; O6-C7-N8-N9 177°; N8-N9-C10-C11 115°; C16-C17-N18-O19 76°; C17-N18-O19-H39 -128°; N9 on C10 equatorial; C14 on C13 equatorial; C17 on C20 equatorial; C12 on C13 equatorial; N18 on C17 axial; C21 on C20 equatorial	0.45
4	C1-O2-C3-N4 0°; O6-C7-N8-N9 180°; N8-N9-C10-C11 -72°; C16-C17-N18-O19 -156°; C17-N18-O19-H39 50°; N9 on C10 equatorial; C14 on C13 equatorial; C17 on C20 equatorial; C12 on C13 equatorial; N18 on C17 axial; C21 on C20 equatorial	4.25
5	C1-O2-C3-N4 0°; O6-C7-N8-N9 -3°; N8-N9-C10-C11 111°; C16-C17-N18-O19 -64°; C17-N18-O19-H39 125°	4.59

C#CCOC(=S)CCN

conformer	shape	ΔE (kcal/mol)
1	C2-C3-O4-C5 80°; C3-O4-C5-S6 4°; O4-C5-C7-C8 100°; C5-C7-C8-N9 -58°; C7-C8-N9-H17 64°	0.00
2	C2-C3-O4-C5 179°; C3-O4-C5-S6 -3°; O4-C5-C7-C8 -109°; C5-C7-C8-N9 58°; C7-C8-N9-H17 -173°	0.28
3	C2-C3-O4-C5 179°; C3-O4-C5-S6 0°; O4-C5-C7-C8 80°; C5-C7-C8-N9 -179°; C7-C8-N9-H17 59°	0.41
4	C2-C3-O4-C5 178°; C3-O4-C5-S6 0°; O4-C5-C7-C8 78°; C5-C7-C8-N9 -179°; C7-C8-N9-H17 -171°	0.80
5	C2-C3-O4-C5 178°; C3-O4-C5-S6 0°; O4-C5-C7-C8 69°; C5-C7-C8-N9 -79°; C7-C8-N9-H17 179°	0.83